## Reaction enthalpies from bond strengths (calculated, gas phase, 298.15 K, bond dissociation enthalpies in kcal/mol, ±0.6 kcal/mol)

COC(=O)CC#CCCN + O -> COC(=O)O + CC#CCCN: ΔH -2.9 kcal/mol
  broken: C-C in COC(=O)CC#CCCN 81.2, O-H in O 118.6
  formed: C-O in COC(=O)O 111.9, C-H in CC#CCCN 90.8

Cc1ccc(C(O)CC(C)(C)C)cc1 + [H][H] -> Cc1ccc(CO)cc1 + CC(C)(C)C: ΔH -7.8 kcal/mol
  broken: C-C in Cc1ccc(C(O)CC(C)(C)C)cc1 74.0, H-H in [H][H] 104.1
  formed: C-H in Cc1ccc(CO)cc1 83.4, C-H in CC(C)(C)C 102.5

C=CCc1cccc(C=CCO)c1 + S -> OCS + C=CCc1cccc(C=C)c1: ΔH 5.1 kcal/mol
  broken: C-C in C=CCc1cccc(C=CCO)c1 97.9, S-H in S 90.9
  formed: C-S in OCS 72.8, C-H in C=CCc1cccc(C=C)c1 110.9

CCc1c[nH]c(C(=O)OC)n1 + OO -> COC(=O)c1nc(CCO)c[nH]1 + O: ΔH -64.2 kcal/mol
  broken: C-H in CCc1c[nH]c(C(=O)OC)n1 102.0, O-O in OO 50.1
  formed: C-O in COC(=O)c1nc(CCO)c[nH]1 97.7, H-O in O 118.6